**Isomers, computed (gas phase, 298.15 K)**

**C5H4O3 (±0.18 kcal/mol)**

isomer,enthalpy above the lowest of these (kcal/mol)
[O-]/[O+]=C/c1ccco1,5.3
[O-]/[O+]=C\c1ccco1,0.0

**C4H3ClN4O (±0.2 kcal/mol)**

isomer,enthalpy above the lowest of these (kcal/mol)
O/N=C\c1cnc(Cl)nn1,1.8
O/N=C/c1cnc(Cl)nn1,0.0

**C10H8ClNO2 (±0.2 kcal/mol)**

isomer,enthalpy above the lowest of these (kcal/mol)
O=C[C@@H]1NC(=O)[C@@H]1c1ccc(Cl)cc1,0.2
O=C[C@@H]1NC(=O)[C@H]1c1ccc(Cl)cc1,0.0

**C10H16N6O6S (±0.3 kcal/mol)**

isomer,enthalpy above the lowest of these (kcal/mol)
C[C@@H]1C[C@@](NC(=O)c2nn[nH]n2)(S(N)(=O)=O)OCC[C@@H]1C(=O)O,1.9
C[C@@H]1C[C@@](NC(=O)c2nn[nH]n2)(S(N)(=O)=O)OCC[C@H]1C(=O)O,1.7
C[C@@H]1C[C@](NC(=O)c2nn[nH]n2)(S(N)(=O)=O)OCC[C@@H]1C(=O)O,1.3
C[C@@H]1C[C@](NC(=O)c2nn[nH]n2)(S(N)(=O)=O)OCC[C@H]1C(=O)O,0.0

**C4H10N2O3Si (±0.2 kcal/mol)**

isomer,enthalpy above the lowest of these (kcal/mol)
CO/C(C[N+](=O)[O-])=N\C[SiH3],2.8
CO/C(C[N+](=O)[O-])=N/C[SiH3],0.0

**C12H11NOS (±0.2 kcal/mol)**

isomer,enthalpy above the lowest of these (kcal/mol)
C(=C\c1cccs1)/OCc1ccncc1,1.4
C(=C/c1cccs1)/OCc1ccncc1,0.0

**C12H8FNO2 (±0.7 kcal/mol)**

isomer,enthalpy above the lowest of these (kcal/mol)
O=[N+]([O-])c1ccc(-c2ccc(F)cc2)cc1,36.4
C#C[C@@H]1C(=O)NC(=O)[C@H]1c1ccc(F)cc1,0.0

**C12H11ClO3 (±0.3 kcal/mol)**

isomer,enthalpy above the lowest of these (kcal/mol)
O=C[C@@H](/C=C\c1ccc(Cl)cc1)CC(=O)O,2.2
O=C[C@@H](/C=C/c1ccc(Cl)cc1)CC(=O)O,0.0